# Bonds broken and formed, computed (gas phase, 298.15 K, bond dissociation enthalpies in kJ/mol, ±2 kJ/mol)

CSCOC(=O)C(O)C1CC1 + Br -> CBr + O=C(OCS)C(O)C1CC1; broken C-S in CSCOC(=O)C(O)C1CC1 306.7, Br-H in Br 364.7; formed C-Br in CBr 293.5, S-H in O=C(OCS)C(O)C1CC1 367.8; ΔH 671.4 - 661.3 = 10.1 kJ/mol